Distorted molecules, calculated positions (Å) and forces (eV/Å, ±0.009). Atoms in the order of the SMILES, hydrogens last

Nc1ccc(CC(=S)OC(F)(F)F)cc1

Energy above the relaxed shape: 0.372 eV

{"atoms": ["N", "C", "C", "C", "C", "C", "C", "S", "O", "C", "F", "F", "F", "C", "C", "H", "H", "H", "H", "H", "H", "H", "H"],
 "positions": [[-1.007, 3.052, -2.375], [-0.482, 2.173, -1.427], [-1.198, 1.865, -0.269], [-0.649, 1.034, 0.697], [0.627, 0.5, 0.542], [1.219, -0.435, 1.57], [1.0, -1.865, 1.161], [2.119, -2.857, 0.556], [-0.327, -2.153, 1.362], [-0.869, -3.356, 0.995], [-0.343, -4.369, 1.66], [-2.155, -3.282, 1.295], [-0.754, -3.585, -0.301], [1.34, 0.81, -0.615], [0.798, 1.637, -1.587], [-2.012, 3.091, -2.393], [-0.628, 2.938, -3.3], [-2.187, 2.281, -0.127], [-1.223, 0.8, 1.584], [0.744, -0.276, 2.539], [2.161, -0.296, 1.655], [2.329, 0.396, -0.758], [1.37, 1.876, -2.474]],
 "forces": [[-0.019, -0.006, 0.043], [-0.006, 0.006, -0.022], [-0.006, -0.007, -0.006], [0.029, 0.027, -0.042], [-0.093, -0.007, -0.028], [-6.108, -0.954, -0.524], [-0.117, 0.004, -0.004], [0.006, 0.034, 0.021], [-0.027, -0.052, -0.003], [-0.015, 0.037, -0.043], [0.011, -0.027, 0.019], [0.009, 0.0, 0.005], [-0.002, 0.004, 0.018], [-0.019, -0.003, 0.044], [-0.013, 0.012, 0.027], [0.021, 0.001, -0.003], [0.005, -0.002, -0.024], [0.004, -0.003, 0.002], [-0.018, -0.011, 0.024], [-0.07, -0.021, -0.033], [6.397, 0.978, 0.559], [0.017, -0.009, -0.013], [0.011, 0.0, -0.018]]}

Bond to hydrogen, length, relaxed length, force on H away from its neighbour:
N1–H16 1.006 1.006 -0.021
N1–H17 1.006 1.006 0.024
C3–H18 1.082 1.082 -0.005
C4–H19 1.082 1.082 0.032
C6–H20 1.091 1.091 -0.002
C6–H21 0.956 1.086 6.495
C14–H22 1.082 1.082 0.021
C15–H23 1.082 1.082 0.021

CN(C)/C=N\OC(=O)Cc1ccc(N)cc1

Energy above the relaxed shape: 8.085 eV

{"atoms": ["C", "N", "C", "C", "N", "O", "C", "O", "C", "C", "C", "C", "C", "N", "C", "C", "H", "H", "H", "H", "H", "H", "H", "H", "H", "H", "H", "H", "H", "H", "H"],
 "positions": [[-3.488, -1.334, 0.427], [-2.489, -0.819, -0.544], [-1.323, -1.124, 0.06], [-2.882, -0.053, -1.461], [-2.199, 0.643, -2.289], [-0.723, 0.465, -1.901], [-0.029, 1.701, -2.081], [-0.408, 2.866, -2.141], [1.4, 1.549, -2.104], [1.884, 0.742, -0.665], [1.403, 1.561, 0.538], [1.682, 0.979, 1.762], [2.123, -0.259, 1.819], [2.435, -0.865, 3.206], [2.352, -1.166, 0.786], [2.351, -0.325, -0.549], [-3.357, -2.251, 0.655], [-3.657, -0.864, 1.248], [-4.511, -1.044, -0.029], [-0.897, -0.351, 0.641], [-1.242, -2.05, 0.618], [-0.332, -1.372, -0.683], [-3.851, 0.171, -1.645], [1.644, 0.71, -2.801], [2.156, 2.333, -2.259], [1.086, 2.647, 0.555], [1.432, 1.633, 2.508], [2.676, -0.244, 3.884], [2.949, -1.595, 3.167], [2.776, -2.209, 0.856], [2.409, -0.97, -1.58]],
 "forces": [[-3.656, 4.567, -7.932], [-3.207, -4.19, 5.193], [8.381, -1.682, -1.945], [2.266, 2.748, -3.091], [2.166, 0.922, -0.311], [-0.11, 2.924, -1.421], [-1.251, 1.985, 0.352], [-1.494, -2.124, 0.058], [4.313, -5.276, 1.631], [-8.725, 18.329, -1.16], [1.9, -0.822, -0.961], [-1.926, 3.926, -3.529], [3.141, -7.891, 4.412], [-6.186, 5.189, -4.074], [0.825, 3.423, -2.77], [4.757, -18.723, 0.291], [0.716, -6.488, 0.748], [0.525, 3.791, 5.553], [1.158, -1.496, 0.209], [0.23, 0.978, 0.948], [-1.123, -0.065, 0.27], [-2.89, 0.824, 1.473], [-3.236, -0.185, -0.109], [-0.08, 0.729, 0.027], [-1.38, 0.308, 0.029], [0.203, -1.599, -0.667], [-0.186, 0.713, 2.649], [0.76, 2.083, 1.979], [4.283, -5.789, -0.436], [-0.654, 1.57, 0.009], [0.479, 1.323, 2.578]]}

Bond to hydrogen, length, relaxed length, force on H away from its neighbour:
C1–H17 0.954 1.087 6.514
C1–H18 0.961 1.093 6.506
C1–H19 1.157 1.088 -1.481
C3–H20 1.057 1.092 1.329
C3–H21 1.084 1.088 0.111
C3–H22 1.263 1.082 -3.295
C4–H23 1.011 1.084 3.079
C9–H24 1.118 1.089 -0.582
C9–H25 1.100 1.087 -0.733
C11–H26 1.131 1.083 -1.602
C12–H27 1.023 1.083 2.433
N14–H28 0.950 1.007 2.965
N14–H29 0.894 1.007 7.211
C15–H30 1.128 1.082 -1.697
C16–H31 1.218 1.083 -2.861